Calculated positions (Å), relaxed molecules. Atoms in the order of the SMILES, hydrogens last

**C#CC[C@@H](O)CC(=O)CSC**

Bonds of each atom but hydrogen, with their lengths:
C1: C2 1.205, H12 1.062
C2: C1 1.205, C3 1.460
C3: C2 1.460, C4 1.524, H13 1.091, H14 1.089
C4: C3 1.524, O5 1.414, C6 1.518, H15 1.094
O5: C4 1.414, H16 0.963
C6: C4 1.518, C7 1.508, H17 1.094, H18 1.094
C7: C6 1.508, O8 1.218, C9 1.508
O8: C7 1.218
C9: C7 1.508, S10 1.811, H19 1.089, H20 1.088
S10: C9 1.811, C11 1.801
C11: S10 1.801, H21 1.086, H22 1.087, H23 1.088

Double bond: C7=O8
Triple bond: C1#C2

C4 [C@@H]: H15, O5, C6 clockwise seen from C3

atom	x (Å)	y (Å)	z (Å)
C1	3.715	-0.688	2.023
C2	2.531	-0.737	2.244
C3	1.091	-0.807	2.474
C4	0.309	-1.081	1.195
O5	-1.046	-1.188	1.585
C6	0.504	0.023	0.171
C7	-0.283	-0.206	-1.095
O8	-1.051	-1.143	-1.222
C9	-0.136	0.809	-2.200
S10	-1.153	2.259	-1.822
C11	-2.789	1.520	-1.962
H12	4.761	-0.645	1.846
H13	0.735	0.129	2.908
H14	0.866	-1.599	3.187
H15	0.653	-2.027	0.766
H16	-1.526	-1.449	0.792
H17	0.196	0.987	0.587
H18	1.562	0.117	-0.091
H19	0.887	1.177	-2.269
H20	-0.445	0.372	-3.147
H21	-2.929	0.725	-1.235
H22	-3.501	2.318	-1.766
H23	-2.948	1.133	-2.966

**C#CCCO**

Bonds of each atom but hydrogen, with their lengths:
C1: C2 1.205, H6 1.062
C2: C1 1.205, C3 1.462
C3: C2 1.462, C4 1.527, H7 1.091, H8 1.090
C4: C3 1.527, O5 1.411, H9 1.093, H10 1.088
O5: C4 1.411, H11 0.961

Triple bond: C1#C2

atom	x (Å)	y (Å)	z (Å)
C1	-1.491	-0.539	-1.629
C2	-0.867	0.146	-0.858
C3	-0.068	0.896	0.110
C4	1.031	0.015	0.699
O5	0.505	-1.109	1.371
H6	-2.053	-1.117	-2.320
H7	-0.714	1.252	0.914
H8	0.378	1.765	-0.373
H9	1.719	-0.288	-0.094
H10	1.590	0.580	1.442
H11	-0.026	-1.601	0.739

**CC(=O)NCC(=S)C(F)(F)F**

Bonds of each atom but hydrogen, with their lengths:
C1: C2 1.507, H12 1.086, H13 1.087, H14 1.088
C2: C1 1.507, O3 1.218, N4 1.360
O3: C2 1.218
N4: C2 1.360, C5 1.432, H15 1.006
C5: N4 1.432, C6 1.498, H16 1.094, H17 1.095
C6: C5 1.498, S7 1.610, C8 1.527
S7: C6 1.610
C8: C6 1.527, F9 1.338, F10 1.337, F11 1.320
F9: C8 1.338
F10: C8 1.337
F11: C8 1.320

Double bonds: C2=O3, C6=S7

atom	x (Å)	y (Å)	z (Å)
C1	-2.547	0.293	-1.836
C2	-1.089	0.017	-1.575
O3	-0.291	-0.210	-2.467
N4	-0.705	0.043	-0.271
C5	0.667	-0.179	0.074
C6	0.918	-0.033	1.544
S7	-0.188	0.266	2.675
C8	2.395	-0.183	1.901
F9	3.091	0.818	1.351
F10	2.874	-1.329	1.405
F11	2.625	-0.174	3.201
H12	-2.951	-0.521	-2.431
H13	-3.129	0.403	-0.925
H14	-2.623	1.205	-2.424
H15	-1.357	0.243	0.469
H16	0.991	-1.178	-0.233
H17	1.318	0.518	-0.463

**[N-]=[N+]=NCCS**

Bonds of each atom but hydrogen, with their lengths:
N1: N2 1.134
N2: N1 1.134, N3 1.232
N3: N2 1.232, C4 1.474
C4: N3 1.474, C5 1.512, H7 1.094, H8 1.090
C5: C4 1.512, S6 1.809, H9 1.087, H10 1.088
S6: C5 1.809, H11 1.337

Double bonds: N1=N2, N2=N3

atom	x (Å)	y (Å)	z (Å)
N1	3.239	-0.495	-0.642
N2	2.206	-0.299	-0.216
N3	1.129	-0.127	0.358
C4	0.062	0.403	-0.510
C5	-1.228	0.390	0.279
S6	-1.809	-1.276	0.679
H7	0.306	1.429	-0.802
H8	-0.037	-0.209	-1.407
H9	-1.116	0.971	1.191
H10	-2.021	0.840	-0.315
H11	-0.729	-1.628	1.384